# Computed geometry (isolated molecules, Å, at the energy minimum)

## COC[C@H](Cl)CC[C@@H]1CO1, C7H13ClO2

23
COC[C@H](Cl)CC[C@@H]1CO1 C7H13ClO2
C -0.8356 0.2993 1.3032
O -0.5883 2.2711 -0.2035
H -2.6722 1.8579 -0.1096
C 0.9691 -0.5624 -1.0216
C -0.8549 1.7880 1.1228
H -0.1541 -3.5023 -1.8218
H 0.5182 -1.3428 1.6248
C 0.5727 -0.2664 1.4739
H 1.0376 0.1660 2.3613
H -1.4174 0.0525 2.1942
H 1.7584 -0.5089 -1.7782
H 1.6457 1.0692 0.1480
H 0.1298 0.0576 -1.3590
H -0.6681 -1.9413 -2.5018
H -1.3364 -0.1681 0.4536
C 0.1630 -2.4877 -2.0441
H -0.3535 2.3668 1.8932
C 1.4817 0.0026 0.2839
O 0.5552 -1.8933 -0.8292
Cl 3.1040 -0.6847 0.6492
C -1.8957 2.4578 0.3488
H 0.9948 -2.5167 -2.7537
H -2.1539 3.4858 0.5657

Rotational constants (GHz): 1.391, 0.707, 0.553

## COC[C@H](Cl)CCCC(C)=O, C8H15ClO2

26
COC[C@H](Cl)CCCC(C)=O C8H15ClO2
O 0.3300 -2.4047 -1.3098
C 0.5686 -1.2061 0.7973
H -1.2698 3.7582 -0.4329
Cl 1.0675 -1.5258 2.4949
H -2.1136 2.2463 -0.7135
H -2.0621 1.0028 1.3517
H 1.2854 -0.4821 0.4182
H -1.0689 -0.4985 -0.3112
C 1.3119 -1.7472 -2.0919
C -0.0219 2.0229 -0.3258
H -0.9560 0.4549 2.5916
H 2.2873 -2.2262 -1.9654
C 0.6935 -2.5257 0.0437
C -1.0431 0.6519 1.5238
H 1.7172 -2.9015 0.1404
C -1.1840 2.7820 -0.9103
O 0.8797 1.6066 -1.0253
H 0.9603 1.4843 1.4724
C -0.0457 1.7617 1.1619
H 0.0141 -3.2529 0.4878
H -1.5326 -1.4013 1.1182
H -1.0491 2.9001 -1.9805
H 1.3963 -0.6881 -1.8419
H 1.0007 -1.8422 -3.1280
C -0.8380 -0.6447 0.7472
H -0.3280 2.6755 1.6871

Rotational constants (GHz): 1.060, 0.682, 0.486